Geometry (calculated, isolated molecules, Å, at the energy minimum)

37
C13H19NO3S
H -1.698 3.933 3.601
O -1.185 0.944 -1.765
H -1.350 -3.142 -0.408
H -0.694 -1.375 -2.805
H 2.746 1.301 -0.344
H 2.825 -1.659 0.388
C 0.940 -2.158 -1.651
C -1.725 3.273 2.745
C -0.497 -2.227 -2.153
O 4.346 0.534 0.736
H 0.325 0.001 0.983
H 0.444 -1.744 1.032
C -0.772 3.393 1.738
H 2.416 0.631 1.252
C -1.265 -1.062 -0.021
C 2.986 0.477 0.338
C 1.179 -0.913 -0.800
N -2.715 2.375 2.735
H 0.980 -0.039 -1.427
H 1.634 -2.164 -2.493
H -2.516 -2.221 -1.344
C -1.852 1.581 0.648
C -0.832 2.523 0.660
H -1.872 -1.223 0.874
H -0.128 2.569 -0.160
H -0.006 4.152 1.803
C -2.774 1.547 1.691
H 3.286 -0.999 -1.173
O -3.386 0.173 -0.896
H 4.889 0.399 -0.042
H -3.591 0.837 1.672
C 2.623 -0.846 -0.315
H -0.648 -3.130 -2.746
C 0.202 -0.899 0.378
C -1.485 -2.227 -0.991
H 1.162 -3.048 -1.050
S -1.991 0.436 -0.690

Structure: O=S(=O)(c1cccnc1)[C@H]1CCC[C@H](CCO)C1

19
C8H8N2O
C -0.727 1.140 1.682
C 1.536 0.787 -1.263
H -0.408 -3.378 -1.424
C -0.204 -0.349 -0.168
C -0.938 -1.578 -0.210
H 2.622 0.749 -1.259
H 0.879 2.628 -0.214
H 0.014 0.723 2.376
N -0.335 0.962 0.295
H 1.203 1.236 -2.202
H 1.665 1.405 0.809
H -1.685 0.656 1.855
C -2.108 -1.946 0.505
C -0.255 -2.363 -1.105
O 0.816 -1.717 -1.621
N -3.063 -2.219 1.101
H -0.838 2.203 1.885
C 0.984 1.561 -0.037
C 0.841 -0.502 -1.004

Structure: CN1CCc2occ(C#N)c21

17
C5H9N3
H -3.174 -2.004 -0.094
C 0.594 -1.017 0.421
C 0.468 0.281 0.017
H 1.482 -1.535 0.735
C 2.760 0.950 0.075
H 1.121 2.136 0.363
C -2.948 -0.954 -0.248
C -1.488 -0.756 -0.055
H -3.527 -0.366 0.465
N -0.638 -1.654 0.367
H 3.059 0.191 -0.645
H -1.269 1.260 -0.704
N -0.865 0.443 -0.284
N 1.377 1.324 -0.180
H 3.392 1.823 -0.061
H 2.919 0.551 1.082
H -3.263 -0.672 -1.253

Structure: CNc1cnc(C)[nH]1

24
C7H10F3NO3
F 1.357 -0.493 -2.283
H 1.751 -0.459 -0.029
N 2.254 -0.271 0.819
C 0.233 -0.885 2.035
H -0.090 -0.885 3.073
H -1.765 -0.096 -3.155
H -0.964 1.561 2.524
C 1.634 -0.295 2.026
C -1.009 -0.488 -2.482
H -1.560 1.864 0.887
C -0.789 -0.117 1.212
O 2.164 0.105 3.045
F 0.379 1.416 -2.496
H -1.781 -0.527 1.391
C 0.316 0.131 -2.852
H -0.929 -1.564 -2.633
C -1.462 -0.213 -1.065
O -0.469 -0.376 -0.187
F 0.502 0.068 -4.173
H 0.185 1.802 1.207
O -2.592 0.084 -0.783
C -0.782 1.374 1.467
H 3.149 0.180 0.769
H 0.268 -1.917 1.685

Structure: C[C@H](CC(N)=O)OC(=O)CC(F)(F)F

22
C8H9BN2O2
H 2.811 1.624 2.610
H -2.900 0.003 0.557
B -0.745 -3.045 -1.412
H 2.154 3.282 -1.084
N -1.439 1.334 0.961
O 0.608 -3.032 -1.583
C -0.082 1.684 0.875
C 2.112 1.831 1.810
H 0.447 0.898 2.808
O -1.449 -4.100 -1.899
H -0.238 2.624 -1.056
H 1.047 -2.267 -1.213
H -0.882 -4.744 -2.330
C -1.022 -0.788 -0.197
C -1.554 -1.921 -0.686
N 2.607 2.485 0.756
H 0.040 -0.577 -0.279
H -2.626 -2.058 -0.571
C 0.792 1.416 1.925
C 0.411 2.378 -0.228
C 1.749 2.748 -0.234
C -1.839 0.224 0.470

Structure: OB(O)/C=C/C=N\c1ccncc1

22
C8H9BN2O2
H -1.229 3.619 -3.202
H 0.151 0.446 2.089
H 2.409 -3.403 1.795
N -0.021 0.098 0.074
H -1.234 -1.930 -1.089
C 0.301 -1.261 0.259
H -0.664 -4.328 -0.761
H 1.977 -0.973 1.589
C 1.349 -1.685 1.073
C -0.314 2.302 1.067
O -1.133 3.860 -2.278
C 1.597 -3.048 1.174
O -0.648 1.568 -2.108
C -0.619 3.088 0.013
H -0.405 0.887 -1.447
H -0.260 2.759 2.048
B -0.797 2.773 -1.522
C -0.428 -2.223 -0.432
H -0.781 4.130 0.269
N 0.891 -3.986 0.540
C -0.039 0.866 1.099
C -0.102 -3.559 -0.247

Structure: OB(O)/C=C\C=N\c1ccncc1